**Isomers, computed (isolated molecules, 298.15 K)**

**C7H14N2O2S (±0.2 kcal/mol)**

{"isomer": "CS(=O)(=O)[C@@H]1CN[C@H]2NCC[C@@H]21", "delta_h_relative_to_the_lowest_isomer_listed_kcal_per_mol": 14.7}
{"isomer": "CS(=O)(=O)[C@@H]1CN[C@@H]2NCC[C@H]21", "delta_h_relative_to_the_lowest_isomer_listed_kcal_per_mol": 13.6}
{"isomer": "CS(=O)(=O)[C@@H]1CN[C@@H]2NCC[C@@H]21", "delta_h_relative_to_the_lowest_isomer_listed_kcal_per_mol": 2.5}
{"isomer": "CS(=O)(=O)[C@@H]1CN[C@H]2NCC[C@H]21", "delta_h_relative_to_the_lowest_isomer_listed_kcal_per_mol": 0.0}

**C12H11NO2 (±0.7 kcal/mol)**

{"isomer": "COOc1ncccc1-c1ccccc1", "delta_h_relative_to_the_lowest_isomer_listed_kcal_per_mol": 57.2}
{"isomer": "C#CCC(=O)Nc1cccc(C(C)=O)c1", "delta_h_relative_to_the_lowest_isomer_listed_kcal_per_mol": 16.2}
{"isomer": "C#Cc1cccc(NC(=O)CC(C)=O)c1", "delta_h_relative_to_the_lowest_isomer_listed_kcal_per_mol": 15.7}
{"isomer": "COc1cccnc1Oc1ccccc1", "delta_h_relative_to_the_lowest_isomer_listed_kcal_per_mol": 10.5}
{"isomer": "OCc1cccnc1Oc1ccccc1", "delta_h_relative_to_the_lowest_isomer_listed_kcal_per_mol": 0.0}

**C4H8BrN (±0.3 kcal/mol)**

{"isomer": "BrN1CCCC1", "delta_h_relative_to_the_lowest_isomer_listed_kcal_per_mol": 18.9}
{"isomer": "C=CCNCBr", "delta_h_relative_to_the_lowest_isomer_listed_kcal_per_mol": 11.7}
{"isomer": "CC/C=N/CBr", "delta_h_relative_to_the_lowest_isomer_listed_kcal_per_mol": 7.6}
{"isomer": "CC/N=C/CBr", "delta_h_relative_to_the_lowest_isomer_listed_kcal_per_mol": 7.1}
{"isomer": "CCC/N=C\\Br", "delta_h_relative_to_the_lowest_isomer_listed_kcal_per_mol": 5.3}
{"isomer": "Br[C@@H]1CCNC1", "delta_h_relative_to_the_lowest_isomer_listed_kcal_per_mol": 0.0}

**C11H26N2SSi (±0.2 kcal/mol)**

{"isomer": "CNC[Si](C)(C)[C@@H]1CN[C@](S)(C(C)C)C1", "delta_h_relative_to_the_lowest_isomer_listed_kcal_per_mol": 0.4}
{"isomer": "CNC[Si](C)(C)[C@@H]1CN[C@@](S)(C(C)C)C1", "delta_h_relative_to_the_lowest_isomer_listed_kcal_per_mol": 0.0}

**C14H20N2O5S (±0.3 kcal/mol)**

{"isomer": "CS(=O)(=O)[C@@H](O)[C@@H]1CCCC[C@@H]1Oc1cncc(C(N)=O)c1", "delta_h_relative_to_the_lowest_isomer_listed_kcal_per_mol": 4.1}
{"isomer": "CS(=O)(=O)[C@@H](O)[C@@H]1CCCC[C@H]1Oc1cncc(C(N)=O)c1", "delta_h_relative_to_the_lowest_isomer_listed_kcal_per_mol": 0.9}
{"isomer": "CS(=O)(=O)[C@@H](O)[C@H]1CCCC[C@@H]1Oc1cncc(C(N)=O)c1", "delta_h_relative_to_the_lowest_isomer_listed_kcal_per_mol": 0.3}
{"isomer": "CS(=O)(=O)[C@@H](O)[C@H]1CCCC[C@H]1Oc1cncc(C(N)=O)c1", "delta_h_relative_to_the_lowest_isomer_listed_kcal_per_mol": 0.0}

**C5H7F3O2 (±0.2 kcal/mol)**

{"isomer": "COC[C@@H]1O[C@@H]1C(F)(F)F", "delta_h_relative_to_the_lowest_isomer_listed_kcal_per_mol": 2.2}
{"isomer": "COC[C@@H]1O[C@H]1C(F)(F)F", "delta_h_relative_to_the_lowest_isomer_listed_kcal_per_mol": 0.0}